Computed enthalpies of isomers (gas phase, 298.15 K):

**C10H13BFNO3 (±1.1 kJ/mol)**

{"isomer": "CO/C(CB(O)O)=N\\Cc1ccc(F)cc1", "enthalpy_above_the_lowest_of_these_kj_per_mol": 3}
{"isomer": "CO/C(CB(O)O)=N/Cc1ccc(F)cc1", "enthalpy_above_the_lowest_of_these_kj_per_mol": 0}

**C12H11F3O2 (±1.1 kJ/mol)**

{"isomer": "C/C(=C\\CC(=O)O)c1ccc(C(F)(F)F)cc1", "enthalpy_above_the_lowest_of_these_kj_per_mol": 1}
{"isomer": "C/C(=C/CC(=O)O)c1ccc(C(F)(F)F)cc1", "enthalpy_above_the_lowest_of_these_kj_per_mol": 0}

**C9H9ClFN (±0.9 kJ/mol)**

{"isomer": "C/N=C(/CCl)c1ccc(F)cc1", "enthalpy_above_the_lowest_of_these_kj_per_mol": 1}
{"isomer": "C/N=C(\\CCl)c1ccc(F)cc1", "enthalpy_above_the_lowest_of_these_kj_per_mol": 0}

**C11H21F3N2O (±3 kJ/mol)**

{"isomer": "CN(C)C[C@H](C(=O)NCC(F)(F)F)C(C)(C)C", "enthalpy_above_the_lowest_of_these_kj_per_mol": 0}
{"isomer": "CN(C)[C@H](CC(C)(C)C)C(=O)NCC(F)(F)F", "enthalpy_above_the_lowest_of_these_kj_per_mol": 0}

**C7H11NO3 (±0.9 kJ/mol)**

{"isomer": "C[C@H]1CCC(=O)[C@@H]([N+](=O)[O-])C1", "enthalpy_above_the_lowest_of_these_kj_per_mol": 0}
{"isomer": "C[C@H]1CCC(=O)[C@H]([N+](=O)[O-])C1", "enthalpy_above_the_lowest_of_these_kj_per_mol": 0}

**C8H14N2O2S (±2 kJ/mol)**

{"isomer": "CS(=O)(=O)[C@H]1CCC[C@H](C=[N+]=[N-])C1", "enthalpy_above_the_lowest_of_these_kj_per_mol": 308}
{"isomer": "NC(=O)C[C@H](S)C(=O)NCC1CC1", "enthalpy_above_the_lowest_of_these_kj_per_mol": 121}
{"isomer": "CSN1CC[C@H](NC(C)=O)CC1=O", "enthalpy_above_the_lowest_of_these_kj_per_mol": 97}
{"isomer": "NC(=O)[C@H]1CC[C@H](S)[C@@H](C(N)=O)C1", "enthalpy_above_the_lowest_of_these_kj_per_mol": 0}

**C8H10F2O3 (±1 kJ/mol)**

{"isomer": "CC(=O)CCOC(=O)/C=C\\C(F)F", "enthalpy_above_the_lowest_of_these_kj_per_mol": 5}
{"isomer": "CC(=O)CCOC(=O)/C=C/C(F)F", "enthalpy_above_the_lowest_of_these_kj_per_mol": 0}

**C12H13NO (±1 kJ/mol)**

{"isomer": "C#CC/C(=N/Cc1ccccc1)OC", "enthalpy_above_the_lowest_of_these_kj_per_mol": 17}
{"isomer": "C#CC/C(=N\\Cc1ccccc1)OC", "enthalpy_above_the_lowest_of_these_kj_per_mol": 0}